**Bond dissociation enthalpy by substituent (computed, isolated molecules, 298.15 K, machine-learned potential, ±0.4 kcal/mol)**

substituent	molecule	product	bond dissociation enthalpy (kcal/mol)
vinyl	C=CCC(C)CCl	[CH2]C=C + C[CH]CCl	72.9
ethynyl	C#CCC(C)CCl	C#C[CH2] + C[CH]CCl	76.9
methylthio	CSCC(C)CCl	[CH2]SC + C[CH]CCl	79.4
amino	CC(CN)CCl	C[CH]CCl + [CH2]N	80.4
formyl	CC(CCl)CC=O	C[CH]CCl + [CH2]C=O	80.9
mercapto	CC(CS)CCl	C[CH]CCl + [CH2]S	81.7
acetamido	CC(=O)NCC(C)CCl	[CH2]NC(C)=O + C[CH]CCl	82.3
acetyl	CC(=O)CC(C)CCl	[CH2]C(C)=O + C[CH]CCl	82.6
carboxy	CC(CCl)CC(=O)O	C[CH]CCl + [CH2]C(=O)O	84.3
ethyl	CCCC(C)CCl	[CH2]CC + C[CH]CCl	86.6
isopropyl	CC(C)CC(C)CCl	[CH2]C(C)C + C[CH]CCl	86.6
acetoxy	CC(=O)OCC(C)CCl	[CH2]OC(C)=O + C[CH]CCl	87.3
H	CC(C)CCl	[CH3] + C[CH]CCl	87.5
hydroxymethyl	CC(CCl)CCO	C[CH]CCl + [CH2]CO	87.5
aminomethyl	CC(CCl)CCN	C[CH]CCl + [CH2]CN	87.6
benzyl	CC(CCl)CCc1ccccc1	C[CH]CCl + [CH2]Cc1ccccc1	87.7
nitro	CC(CCl)C[N+](=O)[O-]	C[CH]CCl + [CH2][N+](=O)[O-]	87.8
trifluoromethyl	CC(CCl)CC(F)(F)F	C[CH]CCl + [CH2]C(F)(F)F	89.5
fluoro	CC(CF)CCl	C[CH]CCl + [CH2]F	89.6
methylsulfonyl	CC(CCl)CS(C)(=O)=O	C[CH]CCl + [CH2]S(C)(=O)=O	90.2